Enthalpies of isomers of C3H5BrFN, calculated (isolated molecules, 298.15 K, ±0.7 kJ/mol):

| isomer | enthalpy above the lowest of these (kJ/mol) |
| --- | --- |
| FC/C=N/CBr | 0.0 |
| FC/C=N\CBr | 9.4 |